Computed forces (±0.009 eV/Å), one bond to hydrogen stretched or pressed. Atoms in the order of the SMILES, hydrogens last

molecule,bond,relaxed length (Å),length (Å),"force on H, away from its neighbour (eV/Å)",energy above the relaxed shape (eV)
C=C/C=C(/C=O)C(=O)[C@@H]1CO1,C1–H12,1.081,1.407,-4.756,1.045
CC(=O)/C=C/c1ccncc1,C1–H14,1.090,0.959,6.406,0.369
CC(=O)C/C=C(/C)C(=O)O,O10–H20,0.964,1.158,-5.103,0.612